Distorted molecules: calculated positions (Å) and forces (eV/Å, ±0.009); atoms in the order of the SMILES, hydrogens last

CC(=O)C/C=C/c1cccc(C2CC2)c1:

Energy above the relaxed shape: 5.01 eV

31
positions, forces
C 0.27 3.79 -2.79 -8.30 -2.06 2.39
C 0.24 4.01 -1.24 -7.31 -4.25 -6.56
O 1.05 4.64 -0.82 7.19 5.37 5.43
C -1.02 3.40 -0.52 5.68 3.35 4.53
C -0.53 2.12 -0.05 -2.76 -2.71 -2.71
C -1.15 1.05 -0.63 -3.91 -0.44 0.56
C -1.07 -0.35 -0.21 2.16 -0.61 -1.21
C -1.94 -1.36 -0.75 1.21 3.65 1.21
C -1.57 -2.63 -0.56 -5.68 -6.70 -0.80
C -0.63 -3.19 0.21 3.35 8.18 0.00
C 0.40 -2.15 0.59 -2.97 -0.01 0.20
C 1.59 -2.59 1.23 2.17 -0.52 3.68
C 2.16 -1.84 2.58 -0.62 -0.98 -2.40
C 1.58 -3.24 2.69 -1.22 -0.46 -0.69
C 0.17 -0.76 0.42 -1.31 -2.25 -0.73
H -0.72 4.31 -3.22 2.25 -0.45 0.82
H -0.07 2.76 -2.97 0.65 0.07 -0.12
H 1.08 4.03 -3.26 4.51 1.52 -2.38
H -1.02 4.02 0.46 -0.41 -0.32 -1.50
H -1.87 3.60 -1.03 -2.81 -0.46 -1.79
H 0.30 1.99 0.59 0.60 0.32 0.56
H -2.24 1.18 -1.22 3.17 0.30 1.20
H -2.88 -1.11 -1.18 -0.14 0.19 -0.43
H -2.49 -3.54 -0.85 2.64 2.80 0.34
H -0.35 -4.13 0.29 0.76 -4.70 0.49
H 2.31 -3.03 0.56 0.45 0.01 0.21
H 3.26 -1.72 2.56 -1.20 0.09 0.45
H 1.47 -0.99 2.81 0.95 -0.68 0.18
H 2.30 -4.11 2.81 -1.09 1.31 0.02
H 0.50 -3.41 3.15 2.56 0.49 -0.91
H 0.99 -0.09 0.66 -0.57 -0.07 -0.05

O=[N+]([O-])OCS:

Energy above the relaxed shape: 0.75 eV

9
positions, forces
O 1.94 0.59 1.63 0.00 -0.01 0.02
N 1.00 0.09 1.09 0.03 0.05 -0.06
O 0.60 -1.05 1.12 -0.01 -0.07 -0.03
O 0.27 1.01 0.32 0.04 -0.10 0.04
C -0.79 0.41 -0.43 -0.37 1.22 -0.44
S -0.32 -0.25 -2.02 0.91 -3.93 2.28
H -1.39 -0.22 0.21 0.11 -0.21 -0.25
H -1.36 1.27 -0.76 -0.20 0.27 0.56
H 0.01 -1.63 -1.27 -0.50 2.78 -2.12

CS/C=C\c1cccc(SC)c1:

Energy above the relaxed shape: 0.43 eV

24
positions, forces
C 3.44 -2.16 1.06 -1.50 0.65 1.16
S 1.94 -1.10 0.84 0.70 -0.36 0.71
C 1.76 -1.24 -0.86 -1.41 0.80 -0.80
C 0.75 -0.72 -1.63 1.26 -1.40 -1.48
C -0.45 0.01 -1.32 1.30 -0.36 1.79
C -1.42 0.14 -2.25 -1.07 0.18 -2.61
C -2.58 0.86 -2.02 -1.14 0.02 -0.25
C -2.83 1.39 -0.76 2.46 -0.94 -0.09
C -1.82 1.25 0.22 -0.13 -0.18 -0.14
S -2.17 2.03 1.76 0.25 -0.12 0.25
C -0.76 1.55 2.79 1.54 -1.34 -2.19
C -0.64 0.55 -0.05 -1.86 0.96 -0.48
H 4.24 -1.74 0.53 1.00 0.54 -0.55
H 3.21 -3.14 0.71 -0.09 -0.63 -0.02
H 3.62 -2.14 2.15 0.02 -0.19 -0.60
H 2.52 -1.82 -1.34 0.33 -0.19 -0.28
H 0.82 -0.99 -2.73 0.09 0.28 1.23
H -1.28 -0.28 -3.27 0.04 0.19 0.76
H -3.35 0.98 -2.81 0.70 -0.16 0.57
H -3.69 1.90 -0.54 -1.70 1.00 0.35
H -0.64 0.42 2.80 -0.28 1.26 0.10
H 0.22 1.97 2.38 -1.27 -0.37 0.59
H -0.94 1.91 3.76 -0.22 0.49 1.24
H 0.08 0.48 0.71 0.98 -0.15 0.74